**Conformers (computed, gas phase, atoms numbered as in the SMILES, hydrogens last, ±0.4 kJ/mol)**

CC(=O)C[SiH2]OCCF:

{"conformer": "1", "shape": "C1-C2-C4-Si5 -98°; C2-C4-Si5-O6 -71°; C4-Si5-O6-C7 75°; Si5-O6-C7-C8 155°; O6-C7-C8-F9 -69°", "energy_above_the_lowest_kj_per_mol": 0.0}
{"conformer": "2", "shape": "C1-C2-C4-Si5 88°; C2-C4-Si5-O6 44°; C4-Si5-O6-C7 58°; Si5-O6-C7-C8 168°; O6-C7-C8-F9 -70°", "energy_above_the_lowest_kj_per_mol": 0.1}
{"conformer": "3", "shape": "C1-C2-C4-Si5 104°; C2-C4-Si5-O6 -50°; C4-Si5-O6-C7 86°; Si5-O6-C7-C8 -164°; O6-C7-C8-F9 69°", "energy_above_the_lowest_kj_per_mol": 0.4}
{"conformer": "4", "shape": "C1-C2-C4-Si5 -99°; C2-C4-Si5-O6 -78°; C4-Si5-O6-C7 73°; Si5-O6-C7-C8 -114°; O6-C7-C8-F9 -67°", "energy_above_the_lowest_kj_per_mol": 0.8}
{"conformer": "5", "shape": "C1-C2-C4-Si5 -104°; C2-C4-Si5-O6 48°; C4-Si5-O6-C7 -122°; Si5-O6-C7-C8 91°; O6-C7-C8-F9 64°", "energy_above_the_lowest_kj_per_mol": 0.8}

CC(=O)C[SiH2]OCCO:

{"conformer": "1", "shape": "C1-C2-C4-Si5 -91°; C2-C4-Si5-O6 -49°; C4-Si5-O6-C7 -85°; Si5-O6-C7-C8 100°; O6-C7-C8-O9 -67°; hydrogen bond O9-H···O3 1.85 Å", "energy_above_the_lowest_kj_per_mol": 0.0}
{"conformer": "2", "shape": "C1-C2-C4-Si5 81°; C2-C4-Si5-O6 72°; C4-Si5-O6-C7 -110°; Si5-O6-C7-C8 85°; O6-C7-C8-O9 -69°; hydrogen bond O9-H···O3 2.06 Å", "energy_above_the_lowest_kj_per_mol": 11.5}
{"conformer": "3", "shape": "C1-C2-C4-Si5 -104°; C2-C4-Si5-O6 33°; C4-Si5-O6-C7 -135°; Si5-O6-C7-C8 76°; O6-C7-C8-O9 64°; hydrogen bond O9-H···O3 1.99 Å", "energy_above_the_lowest_kj_per_mol": 15.6}
{"conformer": "4", "shape": "C1-C2-C4-Si5 94°; C2-C4-Si5-O6 75°; C4-Si5-O6-C7 -70°; Si5-O6-C7-C8 -166°; O6-C7-C8-O9 60°", "energy_above_the_lowest_kj_per_mol": 17.8}
{"conformer": "5", "shape": "C1-C2-C4-Si5 -87°; C2-C4-Si5-O6 -46°; C4-Si5-O6-C7 -57°; Si5-O6-C7-C8 -162°; O6-C7-C8-O9 -59°", "energy_above_the_lowest_kj_per_mol": 20.0}

CC(=O)C[SiH2]OCCl:

{"conformer": "1", "shape": "C1-C2-C4-Si5 -92°; C2-C4-Si5-O6 -55°; C4-Si5-O6-C7 -40°; Si5-O6-C7-Cl8 -53°", "energy_above_the_lowest_kj_per_mol": 0.0}
{"conformer": "2", "shape": "C1-C2-C4-Si5 95°; C2-C4-Si5-O6 -61°; C4-Si5-O6-C7 -93°; Si5-O6-C7-Cl8 70°", "energy_above_the_lowest_kj_per_mol": 3.1}
{"conformer": "3", "shape": "C1-C2-C4-Si5 160°; C2-C4-Si5-O6 -64°; C4-Si5-O6-C7 51°; Si5-O6-C7-Cl8 -85°", "energy_above_the_lowest_kj_per_mol": 3.6}
{"conformer": "4", "shape": "C1-C2-C4-Si5 -100°; C2-C4-Si5-O6 172°; C4-Si5-O6-C7 -93°; Si5-O6-C7-Cl8 69°", "energy_above_the_lowest_kj_per_mol": 6.8}
{"conformer": "5", "shape": "C1-C2-C4-Si5 -99°; C2-C4-Si5-O6 64°; C4-Si5-O6-C7 -119°; Si5-O6-C7-Cl8 75°", "energy_above_the_lowest_kj_per_mol": 7.0}

17
CC(=O)C[SiH2]OCCl conformer 1, 0.0 kJ/mol
C 0.5848 2.0745 1.4035
C -0.1003 1.3490 0.2758
O -0.0033 1.7200 -0.8764
C -0.8795 0.1158 0.6346
Si 0.1691 -1.4345 0.4914
O 0.8266 -1.5639 -1.0121
C 0.1741 -1.2631 -2.1941
Cl -1.4001 -2.1329 -2.3343
H -0.1645 2.4778 2.0853
H 1.1991 1.3782 1.9757
H 1.1980 2.8789 1.0110
H -1.2548 0.1618 1.6591
H -1.7214 0.0068 -0.0502
H 1.3255 -1.3603 1.3985
H -0.6672 -2.5976 0.8243
H 0.7787 -1.6044 -3.0257
H -0.0648 -0.2060 -2.2661

17
CC(=O)C[SiH2]OCCl conformer 2, 3.1 kJ/mol
C 1.5488 0.0239 -1.6348
C 0.0852 0.2948 -1.8568
O -0.3066 1.1244 -2.6493
C -0.8849 -0.4928 -1.0126
Si -1.3941 0.4581 0.5115
O -0.0910 0.7991 1.4790
C 0.3096 0.0017 2.5252
Cl 1.0089 -1.5652 1.9594
H 1.7891 0.1416 -0.5775
H 2.1462 0.6996 -2.2380
H 1.7737 -1.0100 -1.8986
H -1.7953 -0.6580 -1.5925
H -0.4682 -1.4511 -0.7020
H -1.9596 1.7576 0.1316
H -2.3477 -0.3457 1.3037
H 1.1012 0.4977 3.0740
H -0.5154 -0.2758 3.1780

17
CC(=O)C[SiH2]OCCl conformer 3, 3.6 kJ/mol
C 1.4231 1.5114 -1.3067
C 1.0861 0.3883 -0.3682
O 1.3548 -0.7685 -0.6258
C 0.3990 0.7511 0.9298
Si -0.4823 -0.7050 1.7059
O -1.7256 -1.2541 0.7661
C -1.6664 -1.5813 -0.5693
Cl -1.8998 -0.1212 -1.6097
H 1.9720 1.1338 -2.1634
H 2.0055 2.2725 -0.7869
H 0.4958 1.9791 -1.6385
H 1.1746 1.0898 1.6267
H -0.2712 1.6005 0.7857
H 0.4703 -1.7897 1.9898
H -1.1382 -0.2705 2.9483
H -2.4905 -2.2407 -0.8154
H -0.7072 -1.9956 -0.8686

17
CC(=O)C[SiH2]OCCl conformer 4, 6.8 kJ/mol
C 0.9581 -2.4450 -0.3604
C -0.4590 -1.9437 -0.2666
O -1.3577 -2.6311 0.1711
C -0.7017 -0.5225 -0.7016
Si -0.7987 0.5776 0.8086
O -0.8431 2.1773 0.3856
C 0.2733 2.9752 0.2985
Cl 1.3413 2.5144 -1.0829
H 1.2620 -2.4773 -1.4071
H 1.6330 -1.7543 0.1473
H 1.0337 -3.4348 0.0782
H 0.0884 -0.1559 -1.3557
H -1.6617 -0.4634 -1.2143
H -2.0365 0.3140 1.5491
H 0.3922 0.3681 1.6610
H 0.9062 2.9034 1.1803
H -0.0298 3.9980 0.1089